Enthalpies of isomers, calculated (gas phase, 298.15 K):

C17H15N (±0.8 kcal/mol):

| isomer | ΔH relative to the lowest isomer listed (kcal/mol) |
| --- | --- |
| c1ccc(CNc2cccc3ccccc23)cc1 | 2.5 |
| c1ccc(CCc2ccc3cnccc3c2)cc1 | 0.0 |

C6H12BNO3 (±0.2 kcal/mol):

| isomer | ΔH relative to the lowest isomer listed (kcal/mol) |
| --- | --- |
| CN(C)[C@H](C=O)/C=C/B(O)O | 0.8 |
| CN(C)[C@H](C=O)/C=C\B(O)O | 0.0 |

C19H27NO3S (±0.3 kcal/mol):

| isomer | ΔH relative to the lowest isomer listed (kcal/mol) |
| --- | --- |
| CCO[C@]1(OCCCc2ccnc3c2CS[C@@H]2CCCC[C@H]32)CO1 | 0.5 |
| CCO[C@]1(OCCCc2ccnc3c2CS[C@H]2CCCC[C@@H]32)CO1 | 0.3 |
| CCO[C@]1(OCCCc2ccnc3c2CS[C@@H]2CCCC[C@@H]32)CO1 | 0.2 |
| CCO[C@]1(OCCCc2ccnc3c2CS[C@H]2CCCC[C@H]32)CO1 | 0.0 |

C7H8O4 (±0.2 kcal/mol):

| isomer | ΔH relative to the lowest isomer listed (kcal/mol) |
| --- | --- |
| O=CC(=O)/C=C\[C@H](O)[C@@H]1CO1 | 1.5 |
| O=CC(=O)/C=C\[C@H](O)[C@H]1CO1 | 0.8 |
| O=CC(=O)/C=C/[C@H](O)[C@@H]1CO1 | 0.6 |
| O=CC(=O)/C=C/[C@H](O)[C@H]1CO1 | 0.0 |